## Calculated conformers (isolated molecules, atoms numbered as in the SMILES, hydrogens last, ±0.1 kcal/mol)

### COCCO/C=C\P(C)C

| conformer | shape | ΔE (kcal/mol) |
| --- | --- | --- |
| 1 | C1-O2-C3-C4 172°; O2-C3-C4-O5 -74°; C3-C4-O5-C6 80°; C4-O5-C6-C7 -165°; C6-C7-P8-C9 -172° | 0.00 |
| 2 | C1-O2-C3-C4 172°; O2-C3-C4-O5 -73°; C3-C4-O5-C6 82°; C4-O5-C6-C7 -168°; C6-C7-P8-C9 -168° | 0.01 |
| 3 | C1-O2-C3-C4 175°; O2-C3-C4-O5 -72°; C3-C4-O5-C6 84°; C4-O5-C6-C7 -179°; C6-C7-P8-C9 65° | 0.18 |
| 4 | C1-O2-C3-C4 -175°; O2-C3-C4-O5 71°; C3-C4-O5-C6 -177°; C4-O5-C6-C7 172°; C6-C7-P8-C9 -162° | 0.58 |
| 5 | C1-O2-C3-C4 -82°; O2-C3-C4-O5 71°; C3-C4-O5-C6 73°; C4-O5-C6-C7 -162°; C6-C7-P8-C9 -170° | 0.64 |

### CN(C)COCn1cccn1

| conformer | shape | ΔE (kcal/mol) |
| --- | --- | --- |
| 1 | C1-N2-C4-O5 75°; N2-C4-O5-C6 67°; C4-O5-C6-N7 72°; O5-C6-N7-C8 75° | 0.00 |
| 2 | C1-N2-C4-O5 66°; N2-C4-O5-C6 177°; C4-O5-C6-N7 71°; O5-C6-N7-C8 75° | 0.08 |
| 3 | C1-N2-C4-O5 -167°; N2-C4-O5-C6 58°; C4-O5-C6-N7 57°; O5-C6-N7-C8 -98° | 0.43 |
| 4 | C1-N2-C4-O5 -63°; N2-C4-O5-C6 174°; C4-O5-C6-N7 66°; O5-C6-N7-C8 -100° | 1.53 |